**Computed vibrations of O=CCC(=O)c1ccc(C(F)(F)F)cc1, C10H7F3O2 (isolated molecules, harmonic)**

Harmonic vibrations (cm^-1): 5, 40, 61, 69, 79, 140, 173, 212, 248, 267, 354, 396, 410, 427, 472, 498, 521, 586, 595, 612, 640, 695, 727, 769, 799, 864, 871, 893, 965, 992, 1006, 1035, 1058, 1079, 1094, 1132, 1183, 1184, 1209, 1214, 1267, 1310, 1337, 1344, 1362, 1413, 1441, 1476, 1553, 1626, 1667, 1733, 1780, 2962, 3079, 3152, 3202, 3203, 3217, 3222
Zero-point energy: 400 kJ/mol
Entropy at 298.15 K (vibrations below 60 cm^-1 counted as 60): 488.5 J/(mol K)
Rotational constants (GHz): 1.346, 0.282, 0.248